**Reaction thermochemistry, computed (isolated molecules, 298.15 K, machine-learned potential, ±0.6 kcal/mol)**

reaction	type	heat of reaction (kcal/mol)	Gibbs energy of reaction (kcal/mol)
CC(=O)N(C)CCCO + chlorine (ClCl) ⇌ CN(CCCO)C(=O)CCl + hydrogen chloride (Cl)	chlorination of a saturated carbon	-24.6	-23.6
CC(=O)N(C)CCCO + methane (C) ⇌ ethane (CC) + CN(C=O)CCCO	exchange of groups with methane	6.5	6.1
C=Cc1ccno1 + 1,3-butadiene (C=CC=C) ⇌ C1=CCC(c2ccno2)CC1	Diels-Alder reaction with 1,3-butadiene	-37.9	-23.1
C=Cc1ccno1 + hydrogen chloride (Cl) ⇌ CC(Cl)c1ccno1	addition of hydrogen chloride to the C=C bond	-11.9	-1.5
CN(C)c1ccsc1 + chlorine (ClCl) ⇌ CN(CCl)c1ccsc1 + hydrogen chloride (Cl)	chlorination of a saturated carbon	-33.3	-32.7
CN(C)c1ccsc1 + nitric acid (O[N+](=O)[O-]) ⇌ CN(C)c1ccsc1[N+](=O)[O-] + water (O)	nitration of the aromatic ring with nitric acid	-24.8	-23.2
c1cc2snnc2cn1 + chlorine (ClCl) ⇌ Clc1cncc2nnsc12 + hydrogen chloride (Cl)	chlorination of the aromatic ring	-27.5	-27.0
c1cc2snnc2cn1 + chlorine (ClCl) ⇌ Clc1nccc2snnc12 + hydrogen chloride (Cl)	chlorination of the aromatic ring	-28.8	-28.3
O=C(O)CP(=O)(O)O + methane (C) ⇌ CCP(=O)(O)O + formic acid (O=CO)	exchange of groups with methane	9.1	5.9
O=C(O)CP(=O)(O)O + methane (C) ⇌ acetic acid (CC(=O)O) + methylphosphonic acid (CP(=O)(O)O)	exchange of groups with methane	0.4	-3.3
CC(C#N)C(N)=O + chlorine (ClCl) ⇌ N#CC(CCl)C(N)=O + hydrogen chloride (Cl)	chlorination of a saturated carbon	-25.9	-25.3
CC(C#N)C(N)=O + methane (C) ⇌ CC(C)C#N + formamide (NC=O)	exchange of groups with methane	6.8	4.6
COC(=O)CP(C)C + chlorine (ClCl) ⇌ CP(C)CC(=O)OCCl + hydrogen chloride (Cl)	chlorination of a saturated carbon	-27.3	-27.0
COC(=O)CP(C)C + methane (C) ⇌ methyl acetate (COC(C)=O) + CP(C)C	exchange of groups with methane	2.7	0.3
Sc1nccc(Br)n1 + hydrogen chloride (Cl) ⇌ Sc1nccc(Cl)n1 + hydrogen bromide (Br)	exchange of bromine for chlorine	0.4	0.4
Sc1nccc(Br)n1 + chlorine (ClCl) ⇌ Sc1ncc(Cl)c(Br)n1 + hydrogen chloride (Cl)	chlorination of the aromatic ring	-25.5	-24.9